Electron affinities of radicals (computed, gas phase, 298.15 K, ±2 kJ/mol)

| radical | anion | electron affinity (kJ/mol) |
| --- | --- | --- |
| CC(C)COC(=O)[CH]CC(=O)O | CC(C)COC(=O)[CH-]CC(=O)O | 249 |
| CC(C)COC(=O)C[CH]C(=O)O | CC(C)COC(=O)C[CH-]C(=O)O | 205 |
| CC(C)COC(=O)CCC([O])=O | CC(C)COC(=O)CCC(=O)[O-] | 355 |
| O=C[C]1CCN(O)CC1 | O=C[C-]1CCN(O)CC1 | 172 |
| [O]N1CCC(C=O)CC1 | O=CC1CCN([O-])CC1 | 84 |
| [CH2]C(=O)Nc1cncc(S)c1C(=O)Nc1cc[nH]n1 | [CH2-]C(=O)Nc1cncc(S)c1C(=O)Nc1cc[nH]n1 | 215 |
| CC(=O)[N]c1cncc(S)c1C(=O)Nc1cc[nH]n1 | CC(=O)[N-]c1cncc(S)c1C(=O)Nc1cc[nH]n1 | 344 |
| CC(=O)Nc1cncc([S])c1C(=O)Nc1cc[nH]n1 | CC(=O)Nc1cncc([S-])c1C(=O)Nc1cc[nH]n1 | 326 |
| CC(=O)Nc1cncc(S)c1C(=O)[N]c1cc[nH]n1 | CC(=O)Nc1cncc(S)c1C(=O)[N-]c1cc[nH]n1 | 348 |
| CC(=O)Nc1cncc(S)c1C(=O)NC1=N[N]C=C1 | CC(=O)Nc1cncc(S)c1C(=O)Nc1cc[n-]n1 | 321 |
| NCCCCO[O] | NCCCCO[O-] | 161 |
| [C]#CCC(C)CCN | [C-]#CCC(C)CCN | 292 |
| C#CCC(C)CC[NH] | C#CCC(C)CC[NH-] | 92 |
| [CH2]S(=O)(=O)CNC(=O)CCO | [CH2-]S(=O)(=O)CNC(=O)CCO | 258 |
| CS(=O)(=O)[CH]NC(=O)CCO | CS(=O)(=O)[CH-]NC(=O)CCO | 218 |
| CS(=O)(=O)C[N]C(=O)CCO | CS(=O)(=O)C[N-]C(=O)CCO | 378 |
| CS(=O)(=O)CNC(=O)[CH]CO | CS(=O)(=O)CNC(=O)[CH-]CO | 240 |
| [CH2]S(=O)(=O)c1oc(F)cc1S | [CH2-]S(=O)(=O)c1oc(F)cc1S | 265 |
| CS(=O)(=O)c1oc(F)cc1[S] | CS(=O)(=O)c1oc(F)cc1[S-] | 309 |
| [CH2]C(=O)c1cccc(CCC(C)(C)C)c1 | [CH2-]C(=O)c1cccc(CCC(C)(C)C)c1 | 199 |
| CN(CC[O])C(=O)Cc1ccc(Cl)cc1 | CN(CC[O-])C(=O)Cc1ccc(Cl)cc1 | 233 |
| CN(CCO)C(=O)[CH]c1ccc(Cl)cc1 | CN(CCO)C(=O)[CH-]c1ccc(Cl)cc1 | 235 |